## Conformers of N=C=NCC1CCC1, calculated (isolated molecules, atoms numbered as in the SMILES, hydrogens last, ±0.4 kJ/mol)

| conformer | shape | relative energy (kJ/mol) |
| --- | --- | --- |
| 1 | C2-N3-C4-C5 -175°; N3-C4-C5-C6 -53° | 0.0 |
| 2 | C2-N3-C4-C5 -118°; N3-C4-C5-C6 -171° | 0.4 |
| 3 | C2-N3-C4-C5 125°; N3-C4-C5-C6 66° | 0.7 |
| 4 | C2-N3-C4-C5 -180°; N3-C4-C5-C6 -173° | 2.0 |
| 5 | C2-N3-C4-C5 -177°; N3-C4-C5-C6 71° | 3.5 |